Isomers (computed, isolated molecules, 298.15 K)

**C6H9ClO (±0.18 kcal/mol)**

isomer: enthalpy above the lowest of these (kcal/mol)
O=C[C@@H]1CCC[C@@H]1Cl: 0.8
O=C[C@@H]1CCC[C@H]1Cl: 0.0

**C9H11NO2 (±0.5 kcal/mol)**

C=CO[C@@H](/C=C/CC#N)[C@@H]1CO1: 55.5
C=CO[C@@H](/C=C/[C@@H]1CO1)CC#N: 54.7
C#CC[C@@H](/C=C/C(N)=O)OC=C: 45.6
C#C/C=C\N[C@@H](C=C)OC(C)=O: 38.8
C=CO[C@@H](/C=C\N)c1ccco1: 34.5
C=CO[C@@H](/C=C/CC#N)C(C)=O: 26.9
C=CO[C@@H](/C=C/C#N)CC(C)=O: 24.1
N/C=C\[C@@H](O)Oc1ccccc1: 0.0

**C13H25N3O (±0.7 kcal/mol)**

CC(C)[C@@]1(/N=C/C2(C)CC2)C[C@H](CN)[C@@H]1NO: 91.3
CN(/C=N/O)[C@@H]1CC[C@H]2CCCCC[C@@H]2[C@@H]1N: 53.1
CCC(C)(C)C(C)(C)c1cc(C[C@@H](N)O)n[nH]1: 18.9
NC[C@@H]1CCCC[C@@H]1NC(=O)[C@H]1CCCCN1: 0.0